Computed deprotonation enthalpy by substituent (isolated molecules, 298.15 K, ±0.6 kcal/mol)

substituent: molecule, product, deprotonation enthalpy (kcal/mol)
nitro: CN(C[N+](=O)[O-])C(=O)CC1CC1, CN(C[N+](=O)[O-])C(=O)[CH-]C1CC1, 359.7
carbamoyl: CN(CC(N)=O)C(=O)CC1CC1, CN(CC(N)=O)C(=O)[CH-]C1CC1, 361.0
hydroxymethyl: CN(CCO)C(=O)CC1CC1, CN(CCO)C(=O)[CH-]C1CC1, 362.4
cyanomethyl: CN(CCC#N)C(=O)CC1CC1, CN(CCC#N)C(=O)[CH-]C1CC1, 363.7
hydroxy: CN(CO)C(=O)CC1CC1, CN(CO)C(=O)[CH-]C1CC1, 364.6
acetoxy: CC(=O)OCN(C)C(=O)CC1CC1, CC(=O)OCN(C)C(=O)[CH-]C1CC1, 365.1
formyl: CN(CC=O)C(=O)CC1CC1, CN(CC=O)C(=O)[CH-]C1CC1, 365.8
fluoro: CN(CF)C(=O)CC1CC1, CN(CF)C(=O)[CH-]C1CC1, 367.0
methoxy: COCN(C)C(=O)CC1CC1, COCN(C)C(=O)[CH-]C1CC1, 367.4
2-thienyl: CN(Cc1cccs1)C(=O)CC1CC1, CN(Cc1cccs1)C(=O)[CH-]C1CC1, 368.0
aminomethyl: CN(CCN)C(=O)CC1CC1, CN(CCN)C(=O)[CH-]C1CC1, 368.9
amino: CN(CN)C(=O)CC1CC1, CN(CN)C(=O)[CH-]C1CC1, 368.9
ethynyl: C#CCN(C)C(=O)CC1CC1, C#CCN(C)C(=O)[CH-]C1CC1, 369.1
methoxycarbonyl: COC(=O)CN(C)C(=O)CC1CC1, COC(=O)CN(C)C(=O)[CH-]C1CC1, 369.9
fluoromethyl: CN(CCF)C(=O)CC1CC1, CN(CCF)C(=O)[CH-]C1CC1, 369.9
dimethylamino: CN(C)CN(C)C(=O)CC1CC1, CN(C)CN(C)C(=O)[CH-]C1CC1, 370.3
tert-butyl: CN(CC(C)(C)C)C(=O)CC1CC1, CN(CC(C)(C)C)C(=O)[CH-]C1CC1, 371.2
benzyl: CN(CCc1ccccc1)C(=O)CC1CC1, CN(CCc1ccccc1)C(=O)[CH-]C1CC1, 371.5
cyclopropyl: CN(CC1CC1)C(=O)CC1CC1, CN(CC1CC1)C(=O)[CH-]C1CC1, 371.6
vinyl: C=CCN(C)C(=O)CC1CC1, C=CCN(C)C(=O)[CH-]C1CC1, 372.8